Proton affinities, computed (gas phase, 298.15 K, ±2 kJ/mol)

CC(=O)Oc1cc([N+](=O)[O-])ccn1

| ion formed | atom | proton affinity (kJ/mol) |
| --- | --- | --- |
| CC(=O)Oc1cc([N+](=O)[O-])cc[nH+]1 | N | 893.4 |

CC(=O)Oc1ccnc(Br)c1

| ion formed | atom | proton affinity (kJ/mol) |
| --- | --- | --- |
| CC(=O)Oc1cc[nH+]c(Br)c1 | N | 922.4 |
| CC(=[OH+])Oc1ccnc(Br)c1 | O | 792.9 |

CC(=O)Oc1ccnc(C(=O)O)c1

| ion formed | atom | proton affinity (kJ/mol) |
| --- | --- | --- |
| CC(=O)Oc1cc[nH+]c(C(=O)O)c1 | N | 927.9 |
| CC(=O)Oc1ccnc(C(O)=[OH+])c1 | O | 852.1 |
| CC(=[OH+])Oc1ccnc(C(=O)O)c1 | O | 782.0 |

CC(=O)Oc1ccnc(C(C)C)c1

| ion formed | atom | proton affinity (kJ/mol) |
| --- | --- | --- |
| CC(=O)Oc1cc[nH+]c(C(C)C)c1 | N | 965.9 |

CC(=O)Oc1ccnc(Cc2ccccc2)c1

| ion formed | atom | proton affinity (kJ/mol) |
| --- | --- | --- |
| CC(=O)Oc1cc[nH+]c(Cc2ccccc2)c1 | N | 980.5 |
| CC(=[OH+])Oc1ccnc(Cc2ccccc2)c1 | O | 828.6 |

CC(=O)Oc1ccnc(Cl)c1

| ion formed | atom | proton affinity (kJ/mol) |
| --- | --- | --- |
| CC(=O)Oc1cc[nH+]c(Cl)c1 | N | 919.1 |
| CC(=[OH+])Oc1ccnc(Cl)c1 | O | 792.1 |